Conformers (calculated, gas phase, atoms numbered as in the SMILES, hydrogens last, ±0.1 kcal/mol)

O/N=C\[C@H]1CCCNC1

conformer: shape | ΔE (kcal/mol)
- 1: H10-O1-N2-C3 -178°; N2-C3-C4-C5 157°; C3 on C4 equatorial | 0.00
- 2: H10-O1-N2-C3 180°; N2-C3-C4-C5 -63°; C3 on C4 equatorial | 1.98
- 3: H10-O1-N2-C3 -177°; N2-C3-C4-C5 163° | 6.28
- 4: H10-O1-N2-C3 -178°; N2-C3-C4-C5 148° | 6.41
- 5: H10-O1-N2-C3 -179°; N2-C3-C4-C5 126° | 7.05

O/N=C/[C@H]1CCCO1

- 1: H9-O1-N2-C3 -179°; N2-C3-C4-C5 117° | 0.00
- 2: H9-O1-N2-C3 -180°; N2-C3-C4-C5 18° | 0.42
- 3: H9-O1-N2-C3 -179°; N2-C3-C4-C5 121° | 0.44
- 4: H9-O1-N2-C3 -180°; N2-C3-C4-C5 11° | 0.66
- 5: H9-O1-N2-C3 179°; N2-C3-C4-C5 13° | 0.80

O/N=C\[C@H]1CCCO1

- 1: H9-O1-N2-C3 178°; N2-C3-C4-C5 76° | 0.00
- 2: H9-O1-N2-C3 178°; N2-C3-C4-C5 74° | 0.08
- 3: H9-O1-N2-C3 -179°; N2-C3-C4-C5 -65° | 2.90
- 4: H9-O1-N2-C3 9°; N2-C3-C4-C5 -144°; hydrogen bond O1-H···O8 1.77 Å | 3.53
- 5: H9-O1-N2-C3 -179°; N2-C3-C4-C5 -54° | 3.65

O/N=C/[C@H]1CCCOC1

- 1: H10-O1-N2-C3 179°; N2-C3-C4-C5 121°; C3 on C4 equatorial | 0.00
- 2: H10-O1-N2-C3 180°; N2-C3-C4-C5 -121°; C3 on C4 equatorial | 0.10
- 3: H10-O1-N2-C3 -180°; N2-C3-C4-C5 -5°; C3 on C4 equatorial | 0.11
- 4: H10-O1-N2-C3 -179°; N2-C3-C4-C5 112°; C3 on C4 axial | 0.74
- 5: H10-O1-N2-C3 179°; N2-C3-C4-C5 12°; C3 on C4 axial | 0.89

O/N=C\[C@H]1CCCOC1

- 1: H10-O1-N2-C3 178°; N2-C3-C4-C5 79°; C3 on C4 axial | 0.00
- 2: H10-O1-N2-C3 -178°; N2-C3-C4-C5 157°; C3 on C4 equatorial | 0.09
- 3: H10-O1-N2-C3 -180°; N2-C3-C4-C5 -63°; C3 on C4 equatorial | 1.87
- 4: H10-O1-N2-C3 8°; N2-C3-C4-C5 -99°; C3 on C4 axial; hydrogen bond O1-H···O8 1.73 Å | 5.40
- 5: H10-O1-N2-C3 178°; N2-C3-C4-C5 86° | 5.43

O/N=C/[C@H]1CCCc2ccc(/N=N/[C@@H]3CCc4nnsc4C3)cc21

- 1: H25-O1-N2-C3 180°; N2-C3-C4-C5 115°; C10-C11-N12-N13 -4°; N12-N13-C14-C15 -121° | 0.00
- 2: H25-O1-N2-C3 180°; N2-C3-C4-C5 7°; C10-C11-N12-N13 -5°; N12-N13-C14-C15 -124° | 1.09
- 3: H25-O1-N2-C3 180°; N2-C3-C4-C5 -2°; C10-C11-N12-N13 -174°; N12-N13-C14-C15 -115° | 2.24